## Calculated bond dissociation enthalpy by substituent (isolated molecules, 298.15 K, machine-learned potential, ±0.02 eV)

substituent	molecule	product	bond dissociation enthalpy (eV)
vinyl	C=CCC(N)CC(C)C	C=CCC([NH])CC(C)C + [H]	4.348
phenyl	CC(C)CC(N)Cc1ccccc1	CC(C)CC([NH])Cc1ccccc1 + [H]	4.379
cyclopropyl	CC(C)CC(N)CC1CC1	CC(C)CC([NH])CC1CC1 + [H]	4.372
carbamoyl	CC(C)CC(N)CC(N)=O	CC(C)CC([NH])CC(N)=O + [H]	4.398
acetamido	CC(=O)NCC(N)CC(C)C	CC(=O)NCC([NH])CC(C)C + [H]	4.351
cyano	CC(C)CC(N)CC#N	CC(C)CC([NH])CC#N + [H]	4.404
amino	CC(C)CC(N)CN	CC(C)CC([NH])CN + [H]	4.321
methyl	CCC(N)CC(C)C	CCC([NH])CC(C)C + [H]	4.344
mercapto	CC(C)CC(N)CS	CC(C)CC([NH])CS + [H]	4.368
methoxycarbonyl	COC(=O)CC(N)CC(C)C	COC(=O)CC([NH])CC(C)C + [H]	4.362
fluoro	CC(C)CC(N)CF	CC(C)CC([NH])CF + [H]	4.386
chloro	CC(C)CC(N)CCl	CC(C)CC([NH])CCl + [H]	4.391
benzyl	CC(C)CC(N)CCc1ccccc1	CC(C)CC([NH])CCc1ccccc1 + [H]	4.333
aminomethyl	CC(C)CC(N)CCN	CC(C)CC([NH])CCN + [H]	4.363
ethyl	CCCC(N)CC(C)C	CCCC([NH])CC(C)C + [H]	4.346
dimethylamino	CC(C)CC(N)CN(C)C	CC(C)CC([NH])CN(C)C + [H]	4.390
carboxy	CC(C)CC(N)CC(=O)O	CC(C)CC([NH])CC(=O)O + [H]	4.418
formyl	CC(C)CC(N)CC=O	CC(C)CC([NH])CC=O + [H]	4.354
hydroxymethyl	CC(C)CC(N)CCO	CC(C)CC([NH])CCO + [H]	4.387
methylsulfonyl	CC(C)CC(N)CS(C)(=O)=O	CC(C)CC([NH])CS(C)(=O)=O + [H]	4.386
hydroxy	CC(C)CC(N)CO	CC(C)CC([NH])CO + [H]	4.397
trifluoromethyl	CC(C)CC(N)CC(F)(F)F	CC(C)CC([NH])CC(F)(F)F + [H]	4.392
H	CC(C)CC(C)N	CC(C)CC(C)[NH] + [H]	4.353
ethynyl	C#CCC(N)CC(C)C	C#CCC([NH])CC(C)C + [H]	4.368
isopropyl	CC(C)CC(N)CC(C)C	CC(C)CC([NH])CC(C)C + [H]	4.352
bromo	CC(C)CC(N)CBr	CC(C)CC([NH])CBr + [H]	4.397
nitro	CC(C)CC(N)C[N+](=O)[O-]	CC(C)CC([NH])C[N+](=O)[O-] + [H]	4.415
tert-butyl	CC(C)CC(N)CC(C)(C)C	CC(C)CC([NH])CC(C)(C)C + [H]	4.291
methylthio	CSCC(N)CC(C)C	CSCC([NH])CC(C)C + [H]	4.410
methoxy	COCC(N)CC(C)C	COCC([NH])CC(C)C + [H]	4.404
acetyl	CC(=O)CC(N)CC(C)C	CC(=O)CC([NH])CC(C)C + [H]	4.378
acetoxy	CC(=O)OCC(N)CC(C)C	CC(=O)OCC([NH])CC(C)C + [H]	4.410